# Heats of reaction, computed (isolated molecules, 298.15 K, machine-learned potential, ±3 kJ/mol)

reaction,ΔH (kJ/mol)
O=C(CF)NCC(F)(F)F + C → CC(F)(F)F + CNC(=O)CF,1.2
O=C(CF)NCC(F)(F)F + ClCl → O=C(NCC(F)(F)F)C(F)Cl + Cl,-110.4
O=C(CF)NCC(F)(F)F + ClCl → O=C(CF)NC(Cl)C(F)(F)F + Cl,-106.2
O=C(CF)NCC(F)(F)F + O → NCC(F)(F)F + O=C(O)CF,30.7
O=C(CF)NCC(F)(F)F + C → CCF + O=CNCC(F)(F)F,28.7
Cc1cc(C(=O)O)nc(C(F)(F)F)n1 + CN → CNC(=O)c1cc(C)nc(C(F)(F)F)n1 + O,-48.6
Cc1cc(C(=O)O)nc(C(F)(F)F)n1 + ClCl → Cc1nc(C(F)(F)F)nc(C(=O)O)c1Cl + Cl,-96.1
Cc1cc(C(=O)O)nc(C(F)(F)F)n1 + ClCl → O=C(O)c1cc(CCl)nc(C(F)(F)F)n1 + Cl,-99.3
Cc1cc(C(=O)O)nc(C(F)(F)F)n1 + C → Cc1cc(C(=O)O)nc(C)n1 + FC(F)F,-11.1
Cc1cc(C(=O)O)nc(C(F)(F)F)n1 + O[N+](=O)[O-] → Cc1nc(C(F)(F)F)nc(C(=O)O)c1[N+](=O)[O-] + O,-73.2